**Electron affinities of radicals, computed (gas phase, 298.15 K, machine-learned potential, ±0.03 eV)**

radical	anion	electron affinity (eV)
CS[CH]C(=O)Nc1cccc([N+](=O)[O-])c1	CS[CH-]C(=O)Nc1cccc([N+](=O)[O-])c1	2.404
[CH2]S(=O)(=O)c1cccc(Cc2ccccc2)n1	[CH2-]S(=O)(=O)c1cccc(Cc2ccccc2)n1	2.447
NC(=O)C([O])C=CC(F)(F)F	NC(=O)C([O-])C=CC(F)(F)F	3.221
CSCC(=O)[N]c1cccc([N+](=O)[O-])c1	CSCC(=O)[N-]c1cccc([N+](=O)[O-])c1	3.349
[NH]C(=O)C(O)C=CC(F)(F)F	[NH-]C(=O)C(O)C=CC(F)(F)F	3.808